## Bond lengths and angles, calculated (isolated molecules, atoms numbered as in the SMILES, hydrogens last)

### CNCc1oc(OC)nc1C(=O)N[C@@H]1CCSCNC1

bond	length (Å)
C1-N2	1.455
N2-C3	1.456
C3-C4	1.485
C4:O5	1.380
O5:C6	1.342
C6-O7	1.317
O7-C8	1.432
C6:N9	1.289
N9:C10	1.403
C10-C11	1.471
C11=O12	1.228
C11-N13	1.349
N13-C14	1.454
C14-C15	1.532
C15-C16	1.526
C16-S17	1.809
S17-C18	1.830
C18-N19	1.433
N19-C20	1.452
C10:C4	1.352
C20-C14	1.535

angle	value (degrees)
C1-N2-C3	110.7
N2-C3-C4	111.0
C3-C4-O5	118.1
C3-C4-C10	135.0
O5-C4-C10	106.8
C4-O5-C6	104.3
O5-C6-O7	114.4
O5-C6-N9	116.1
O7-C6-N9	129.5
C6-O7-C8	113.7
C6-N9-C10	102.7
N9-C10-C11	122.6
N9-C10-C4	110.1
C11-C10-C4	127.3

### CNCc1sccc1OCc1onnc1C(=O)F

bond	length (Å)
C1-N2	1.457
N2-C3	1.461
C3-C4	1.492
C4:S5	1.720
S5:C6	1.713
C6:C7	1.361
C7:C8	1.424
C8-O9	1.377
O9-C10	1.424
C10-C11	1.492
C11:O12	1.326
O12:N13	1.448
N13:N14	1.248
N14:C15	1.376
C15-C16	1.461
C16=O17	1.186
C16-F18	1.334
C8:C4	1.367
C15:C11	1.361

angle	value (degrees)
C1-N2-C3	111.8
N2-C3-C4	111.0
C3-C4-S5	121.5
C3-C4-C8	128.5
S5-C4-C8	109.8
C4-S5-C6	92.7
S5-C6-C7	111.7
C6-C7-C8	111.6
C7-C8-O9	122.4
C7-C8-C4	114.1
O9-C8-C4	123.4
C8-O9-C10	114.0
O9-C10-C11	109.9
C10-C11-O12	118.1

### CNCc1sccc1SCC(F)(F)F

bond	length (Å)
C1-N2	1.456
N2-C3	1.462
C3-C4	1.492
C4:S5	1.716
S5:C6	1.712
C6:C7	1.363
C7:C8	1.426
C8-S9	1.762
S9-C10	1.806
C10-C11	1.506
C11-F12	1.336
C11-F13	1.342
C11-F14	1.336
C8:C4	1.375

angle	value (degrees)
C1-N2-C3	111.4
N2-C3-C4	111.2
C3-C4-S5	120.9
C3-C4-C8	128.5
S5-C4-C8	110.5
C4-S5-C6	92.7
S5-C6-C7	111.5
C6-C7-C8	112.4
C7-C8-S9	123.0
C7-C8-C4	112.9
S9-C8-C4	124.0
C8-S9-C10	101.7
S9-C10-C11	114.2
C10-C11-F12	112.6

### CNCn1cc(F)c([C@@H](O)Sc2ncsn2)n1

bond	length (Å)
C1-N2	1.458
N2-C3	1.431
C3-N4	1.464
N4:C5	1.354
C5:C6	1.374
C6-F7	1.333
C6:C8	1.400
C8-C9	1.495
C9-O10	1.385
C9-S11	1.855
S11-C12	1.751
C12:N13	1.377
N13:C14	1.305
C14:S15	1.703
S15:N16	1.648
C8:N17	1.334
N17:N4	1.339
N16:C12	1.315

angle	value (degrees)
C1-N2-C3	113.6
N2-C3-N4	114.2
C3-N4-C5	128.2
C3-N4-N17	118.4
C5-N4-N17	112.9
N4-C5-C6	105.0
C5-C6-F7	127.0
C5-C6-C8	106.8
F7-C6-C8	126.2
C6-C8-C9	127.8
C6-C8-N17	109.6
C9-C8-N17	122.6
C8-C9-O10	114.7
C8-C9-S11	108.9

### CNN(B(O)O)c1nnsn1

bond	length (Å)
C1-N2	1.461
N2-N3	1.422
N3-B4	1.452
B4-O5	1.366
B4-O6	1.351
N3-C7	1.367
C7:N8	1.381
N8:N9	1.294
N9:S10	1.644
S10:N11	1.617
N11:C7	1.321

angle	value (degrees)
C1-N2-N3	110.6
N2-N3-B4	120.4
N2-N3-C7	114.4
B4-N3-C7	125.2
N3-B4-O5	114.7
N3-B4-O6	124.3
O5-B4-O6	121.0
N3-C7-N8	119.1
N3-C7-N11	124.1
N8-C7-N11	116.7
C7-N8-N9	111.5
N8-N9-S10	108.8
N9-S10-N11	97.4
S10-N11-C7	105.6

### CNN(C(=O)CC(C)(C)C)c1c([N+](=O)[O-])noc1Cl

bond	length (Å)
C1-N2	1.458
N2-N3	1.405
N3-C4	1.391
C4=O5	1.215
C4-C6	1.505
C6-C7	1.544
C7-C8	1.527
C7-C9	1.526
C7-C10	1.527
N3-C11	1.398
C11:C12	1.420
C12-N13	1.451
N13=O14	1.212
N13-O15	1.228
C12:N16	1.305
N16:O17	1.384
O17:C18	1.340
C18-Cl19	1.677
C18:C11	1.360

angle	value (degrees)
C1-N2-N3	112.0
N2-N3-C4	122.5
N2-N3-C11	119.6
C4-N3-C11	117.7
N3-C4-O5	118.9
N3-C4-C6	117.8
O5-C4-C6	123.3
C4-C6-C7	113.8
C6-C7-C8	107.1
C6-C7-C9	111.2
C6-C7-C10	110.4
C8-C7-C9	109.2
C8-C7-C10	109.2
C9-C7-C10	109.7